Proton affinities (computed, gas phase, 298.15 K, ±2 kJ/mol):

**COc1cc(C(C)C)c(C(C)(C)C)o1**

| ion formed | atom | proton affinity (kJ/mol) |
| --- | --- | --- |
| C[OH+]c1cc(C(C)C)c(C(C)(C)C)o1 | O | 774 |

**COc1cc(C(F)(F)F)oc1S(C)(=O)=O**

| ion formed | atom | proton affinity (kJ/mol) |
| --- | --- | --- |
| COc1cc(C(F)(F)F)oc1S(C)(=O)=[OH+] | O | 823 |